Relaxed molecules, computed positions (Å). Atoms in the order of the SMILES, hydrogens last

atom x y z
O1 -1.454 2.489 -1.129
C2 -1.313 1.344 -1.964
C3 -2.422 0.374 -1.617
C4 -2.409 -0.020 -0.162
C5 -2.850 -1.385 0.265
C6 -1.390 -1.018 0.357
C7 -0.418 -1.657 -0.551
C8 0.917 -1.519 -0.506
C9 1.690 -0.653 0.394
C10 1.210 0.576 0.867
C11 1.980 1.365 1.713
C12 3.242 0.932 2.091
Cl13 4.199 1.910 3.153
C14 3.755 -0.270 1.620
C15 2.979 -1.045 0.771
H16 -0.773 3.120 -1.366
H17 -0.342 0.869 -1.799
H18 -1.384 1.627 -3.018
H19 -2.316 -0.511 -2.248
H20 -3.384 0.829 -1.859
H21 -2.629 0.790 0.519
H22 -3.407 -1.490 1.183
H23 -3.122 -2.082 -0.517
H24 -1.014 -0.804 1.348
H25 -0.822 -2.330 -1.299
H26 1.507 -2.123 -1.186
H27 0.239 0.936 0.557
H28 1.607 2.313 2.072
H29 4.745 -0.585 1.914
H30 3.376 -1.981 0.398

SMILES: OCC[C@H]1C[C@H]1/C=C\c1ccc(Cl)cc1

---

atom x y z
C1 0.725 3.859 3.872
C2 -0.028 2.560 3.754
O3 -0.311 1.877 4.718
N4 -0.366 2.192 2.476
C5 -1.061 1.005 2.217
C6 -1.399 0.603 1.018
C7 -1.735 0.178 -0.179
C8 -0.901 -0.686 -1.029
C9 0.322 -1.196 -0.584
C10 1.087 -2.006 -1.405
C11 0.637 -2.318 -2.686
C12 1.491 -3.150 -3.593
F13 2.345 -2.393 -4.299
F14 2.232 -4.032 -2.913
F15 0.763 -3.837 -4.479
C16 -0.576 -1.819 -3.142
C17 -1.340 -1.008 -2.314
H18 1.729 3.643 4.231
H19 0.230 4.475 4.618
H20 0.790 4.404 2.934
H21 -0.116 2.786 1.707
H22 -1.302 0.445 3.111
H23 -2.694 0.476 -0.592
H24 0.663 -0.960 0.415
H25 2.028 -2.405 -1.053
H26 -0.924 -2.068 -4.134
H27 -2.288 -0.624 -2.664

SMILES: CC(=O)NC=C=Cc1ccc(C(F)(F)F)cc1

---

atom x y z
C1 -2.314 -3.311 -1.903
C2 -1.464 -2.759 -1.026
C3 -0.909 -1.442 -1.252
C4 -0.037 -0.765 -0.469
C5 0.525 -1.403 0.753
O6 0.769 -2.565 0.886
O7 0.880 -0.534 1.780
C8 -0.038 0.404 2.186
C9 0.625 1.461 3.006
O10 -1.200 0.330 1.911
C11 0.375 0.603 -0.786
C12 1.589 1.206 -0.554
C13 1.646 2.541 -1.031
C14 0.473 2.936 -1.610
S15 -0.702 1.696 -1.568
H16 -2.600 -2.792 -2.809
H17 -2.735 -4.291 -1.735
H18 -1.176 -3.296 -0.135
H19 -1.260 -0.935 -2.145
H20 1.269 1.006 3.754
H21 -0.130 2.084 3.472
H22 1.247 2.065 2.347
H23 2.412 0.700 -0.073
H24 2.516 3.174 -0.953
H25 0.236 3.891 -2.047

SMILES: C=C/C=C(\C(=O)OC(C)=O)c1cccs1

---

atom x y z
C1 -1.019 1.682 4.307
C2 -0.672 0.953 3.041
C3 -0.064 1.619 1.974
C4 0.229 0.966 0.788
C5 -0.080 -0.390 0.623
C6 0.187 -1.133 -0.611
C7 0.687 -0.612 -1.729
O8 0.924 -1.441 -2.818
P9 0.960 -0.807 -4.264
O10 1.645 0.472 -4.383
O11 -0.561 -0.808 -4.673
O12 1.542 -1.996 -5.115
C13 -0.677 -1.058 1.693
C14 -0.966 -0.398 2.882
H15 -0.277 2.445 4.539
H16 -1.082 0.997 5.151
H17 -1.985 2.180 4.212
H18 0.186 2.668 2.078
H19 0.706 1.518 -0.009
H20 -0.048 -2.189 -0.612
H21 0.968 0.420 -1.881
H22 -0.757 -0.098 -5.290
H23 2.499 -1.940 -5.196
H24 -0.916 -2.108 1.592
H25 -1.427 -0.943 3.696

SMILES: Cc1ccc(/C=C/OP(=O)(O)O)cc1

---

atom x y z
N1 -1.075 3.086 -1.712
C2 -0.807 1.669 -1.488
C3 -0.491 1.477 -0.006
O4 -1.721 1.730 0.656
O5 0.475 2.406 0.389
C6 0.021 0.087 0.285
C7 -0.869 -0.963 0.499
C8 -0.410 -2.255 0.716
C9 0.958 -2.528 0.723
N10 1.423 -3.836 0.882
C11 1.851 -1.477 0.505
C12 1.387 -0.189 0.287
H13 -1.044 3.313 -2.694
H14 -1.993 3.326 -1.365
H15 0.072 1.381 -2.060
H16 -1.632 1.004 -1.756
H17 -1.520 1.774 1.595
H18 0.259 3.203 -0.119
H19 -1.931 -0.763 0.506
H20 -1.116 -3.059 0.881
H21 0.798 -4.437 1.391
H22 2.362 -3.898 1.242
H23 2.916 -1.673 0.507
H24 2.087 0.619 0.133

SMILES: NCC(O)(O)c1ccc(N)cc1

---

atom x y z
O1 1.876 -0.478 1.496
C2 1.416 0.303 0.693
C3 1.460 0.127 -0.793
C4 0.080 -0.265 -1.309
C5 -0.503 -1.639 -0.906
C6 -1.075 -1.755 -2.336
C7 -0.042 -0.699 -2.786
C8 0.725 1.572 1.218
O9 0.580 2.533 0.502
C10 0.286 1.558 2.669
C11 -1.121 1.026 2.789
F12 -1.233 -0.194 2.244
F13 -1.491 0.931 4.067
F14 -2.003 1.815 2.170
H15 1.770 1.064 -1.259
H16 2.182 -0.655 -1.018
H17 -0.641 0.526 -1.095
H18 -1.195 -1.674 -0.068
H19 0.298 -2.361 -0.740
H20 -2.089 -1.363 -2.389
H21 -1.044 -2.730 -2.817
H22 -0.347 0.051 -3.512
H23 0.881 -1.171 -3.122
H24 0.296 2.573 3.055
H25 0.934 0.909 3.251

SMILES: O=C(CC1CCC1)C(=O)CC(F)(F)F

---

atom x y z
C1 -0.354 -2.174 1.363
N2 -1.425 -1.204 1.226
C3 -1.218 -0.144 0.565
C4 0.060 0.258 -0.127
O5 -0.222 1.508 -0.770
C6 0.791 2.017 -1.481
F7 0.400 3.165 -1.998
F8 1.170 1.212 -2.480
F9 1.880 2.238 -0.737
H10 -0.199 -2.363 2.424
H11 0.600 -1.887 0.916
H12 -0.683 -3.110 0.916
H13 -2.032 0.570 0.469
H14 0.873 0.392 0.588
H15 0.357 -0.478 -0.873

SMILES: C/N=C\COC(F)(F)F

---

atom x y z
C1 -0.124 1.758 -1.732
N2 0.306 0.787 -0.728
C3 1.712 0.822 -0.523
C4 2.545 0.220 -1.378
N5 2.111 -0.451 -2.521
C6 -0.465 0.872 0.506
C7 -0.884 -0.485 1.084
C8 -1.612 -0.225 2.400
C9 0.333 -1.370 1.338
C10 -1.827 -1.180 0.107
H11 0.473 1.633 -2.632
H12 -1.171 1.585 -1.979
H13 -0.013 2.795 -1.385
H14 2.099 1.367 0.333
H15 3.615 0.298 -1.246
H16 1.145 -0.740 -2.436
H17 2.704 -1.217 -2.796
H18 0.099 1.428 1.270
H19 -1.374 1.444 0.305
H20 -2.481 0.416 2.248
H21 -0.952 0.261 3.121
H22 -1.958 -1.162 2.839
H23 1.036 -0.884 2.017
H24 0.022 -2.313 1.791
H25 0.858 -1.589 0.410
H26 -2.732 -0.590 -0.048
H27 -2.124 -2.159 0.488
H28 -1.340 -1.321 -0.858

SMILES: CN(/C=C\N)CC(C)(C)C